Electron affinities of radicals, computed (gas phase, 298.15 K, machine-learned potential, ±2 kJ/mol)

radical,anion,electron affinity (kJ/mol)
CC(=O)OCC(=O)[CH]N,CC(=O)OCC(=O)[CH-]N,132.5
CC(=O)OCC(=O)C[NH],CC(=O)OCC(=O)C[NH-],145.6
[CH2]C(=O)NCC=NCN,[CH2-]C(=O)NCC=NCN,164.2
CC(=O)O[CH]C(=O)CN,CC(=O)O[CH-]C(=O)CN,198.2
CC(=O)[N]CC=NCN,CC(=O)[N-]CC=NCN,296.0